# Enthalpies of homolysis of CSC(=O)CC1CC1, computed (isolated molecules, 298.15 K, from a machine-learned potential, ±1.9 kJ/mol)

bond  radicals formed                          enthalpy of homolysis (kJ/mol)
C-H   CSC(=O)CC1[CH]C1 + [H] (hydrogen atom)   454.9
C-H   CSC(=O)C[C]1CC1 + [H] (hydrogen atom)    444.9
C-H   [CH2]SC(=O)CC1CC1 + [H] (hydrogen atom)  399.8
C-C   [CH2]C(=O)SC + [CH]1CC1                  391.5
C-H   CSC(=O)[CH]C1CC1 + [H] (hydrogen atom)   371.8
C-C   CS[C]=O + [CH2]C1CC1                     335.0
C-S   [CH3] (methyl radical) + O=C([S])CC1CC1  325.8
C-S   C[S] + O=[C]CC1CC1                       314.5